## Calculated deprotonation enthalpies (isolated molecules, 298.15 K, ±2 kJ/mol)

### CN(C)C(=O)CCN

ion formed	atom	deprotonation enthalpy (kJ/mol)
CN(C)C(=O)[CH-]CN	C	1553.1
CN(C)C(=O)CC[NH-]	N	1629.7

### Sc1csc(Cc2ccccc2)n1

ion formed	atom	deprotonation enthalpy (kJ/mol)
[S-]c1csc(Cc2ccccc2)n1	S	1412.6